## Deprotonation enthalpies, calculated (gas phase, 298.15 K, from a machine-learned potential, ±2 kJ/mol)

### C=CC(CO)NC=CC(C)=O

ion formed	atom	deprotonation enthalpy (kJ/mol)
C=CC(CO)[N-]C=CC(C)=O	N	1444.2
C=CC(C[O-])NC=CC(C)=O	O	1487.2
C=CC(CO)NC=CC([CH2-])=O	C	1510.8

### C=C(C#CC)COC=CS(C)(=O)=O

ion formed	atom	deprotonation enthalpy (kJ/mol)
C=C(C#CC)COC=CS([CH2-])(=O)=O	C	1531.3

### CC(=O)NCC(=O)NCc1ccc(C#N)cc1

ion formed	atom	deprotonation enthalpy (kJ/mol)
CC(=O)NCC(=O)[N-]Cc1ccc(C#N)cc1	N	1414.6
CC(=O)[N-]CC(=O)NCc1ccc(C#N)cc1	N	1419.8
[CH2-]C(=O)NCC(=O)NCc1ccc(C#N)cc1	C	1487.1
CC(=O)N[CH-]C(=O)NCc1ccc(C#N)cc1	C	1489.5

### CC(=O)CC(O)Cc1ccccc1

ion formed	atom	deprotonation enthalpy (kJ/mol)
[CH2-]C(=O)CC(O)Cc1ccccc1	C	1477.7
CC(=O)[CH-]C(O)Cc1ccccc1	C	1483.0
CC(=O)CC([O-])Cc1ccccc1	O	1509.2

### O=C(O)CCOP(=O)(O)O

ion formed	atom	deprotonation enthalpy (kJ/mol)
O=C(O)CCOP(=O)([O-])O	O	1316.0
O=C(O)[CH-]COP(=O)(O)O	C	1417.5

### COC(=O)Cc1cccc(O[N+](=O)[O-])c1

ion formed	atom	deprotonation enthalpy (kJ/mol)
COC(=O)[CH-]c1cccc(O[N+](=O)[O-])c1	C	1435.7